## Calculated conformers (gas phase, atoms numbered as in the SMILES, hydrogens last, ±0.4 kJ/mol)

### CCC/C=C\C(=O)CC(=O)O

conformer: shape, energy above the lowest (kJ/mol)
1: C1-C2-C3-C4 68°; C2-C3-C4-C5 -107°; C4-C5-C6-O7 9°; C5-C6-C8-C9 -170°; C6-C8-C9-O10 170°; hydrogen bond O11-H···O7 1.71 Å, 0.00
2: C1-C2-C3-C4 176°; C2-C3-C4-C5 131°; C4-C5-C6-O7 12°; C5-C6-C8-C9 169°; C6-C8-C9-O10 -169°; hydrogen bond O11-H···O7 1.72 Å, 0.65
3: C1-C2-C3-C4 -60°; C2-C3-C4-C5 -88°; C4-C5-C6-O7 11°; C5-C6-C8-C9 -164°; C6-C8-C9-O10 163°; hydrogen bond O11-H···O7 1.72 Å, 1.06
4: C1-C2-C3-C4 -67°; C2-C3-C4-C5 107°; C4-C5-C6-O7 -14°; C5-C6-C8-C9 68°; C6-C8-C9-O10 -4°, 4.66
5: C1-C2-C3-C4 -67°; C2-C3-C4-C5 108°; C4-C5-C6-O7 -6°; C5-C6-C8-C9 -66°; C6-C8-C9-O10 8°, 5.85

### FC(F)(F)[C@@]12CCCCN[C@@]1(Br)COCC2

1: F1-C2-C5-C6 176°; C2 on C5 axial; C6 on C5 equatorial; N10 on C11 equatorial; Br12 on C11 axial, 0.00
2: F1-C2-C5-C6 -67°; C2 on C5 axial; C6 on C5 equatorial; N10 on C11 equatorial; Br12 on C11 axial, 8.33
3: F1-C2-C5-C6 68°; C2 on C5 axial; C6 on C5 equatorial; N10 on C11 equatorial; Br12 on C11 axial, 26.68
4: F1-C2-C5-C6 67°, 32.80

### FC(F)(F)[C@@]12CCCCN[C@]1(Br)COCC2

1: F1-C2-C5-C6 74°; C2 on C5 axial; C6 on C5 equatorial; N10 on C11 axial; Br12 on C11 equatorial, 0.00
2: F1-C2-C5-C6 69°; C2 on C5 axial; C6 on C5 equatorial; N10 on C11 axial; Br12 on C11 equatorial, 0.95
3: F1-C2-C5-C6 73°; C2 on C5 axial; C6 on C5 equatorial; N10 on C11 axial; Br12 on C11 equatorial, 12.30
4: F1-C2-C5-C6 175°, 32.61

### CCO[C@@H](Nc1cncs1)[N@@]1C[C@@H]1[C@@H](Cc1ccccc1)SC

1: C1-C2-O3-C4 -101°; C2-O3-C4-N5 67°; O3-C4-N5-C6 62°; C4-N5-C6-C7 -18°; O3-C4-N11-C12 83°, 0.00
2: C1-C2-O3-C4 -170°; C2-O3-C4-N5 172°; O3-C4-N5-C6 62°; C4-N5-C6-C7 -19°; O3-C4-N11-C12 94°, 0.31
3: C1-C2-O3-C4 177°; C2-O3-C4-N5 70°; O3-C4-N5-C6 -167°; C4-N5-C6-C7 71°; O3-C4-N11-C12 76°, 3.03
4: C1-C2-O3-C4 179°; C2-O3-C4-N5 67°; O3-C4-N5-C6 75°; C4-N5-C6-C7 133°; O3-C4-N11-C12 87°, 7.49
5: C1-C2-O3-C4 80°; C2-O3-C4-N5 66°; O3-C4-N5-C6 73°; C4-N5-C6-C7 -36°; O3-C4-N11-C12 92°, 9.55